**Vibrations of N[C@H](/C=N/O)[C@]1(/C=N\[C@]2(CO)CC[C@H](CCO)SCS2)C[C@H]1Br, C14H24BrN3O3S2 (computed, isolated molecules, harmonic)**

Harmonic vibrations (cm^-1): 19, 27, 42, 52, 58, 68, 80, 96, 118, 123, 141, 153, 154, 174, 182, 190, 196, 218, 237, 266, 271, 279, 297, 310, 320, 325, 334, 360, 369, 392, 411, 415, 435, 452, 458, 468, 472, 526, 545, 548, 572, 605, 623, 640, 653, 677, 697, 767, 774, 814, 829, 837, 865, 894, 897, 927, 931, 938, 956, 962, 971, 974, 997, 1039, 1045, 1050, 1066, 1079, 1084, 1091, 1106, 1115, 1129, 1135, 1141, 1153, 1168, 1198, 1209, 1216, 1229, 1236, 1262, 1269, 1276, 1277, 1289, 1312, 1340, 1345, 1354, 1366, 1374, 1383, 1385, 1388, 1396, 1414, 1425, 1433, 1448, 1456, 1475, 1481, 1485, 1501, 1504, 1530, 1672, 1698, 1714, 3006, 3024, 3026, 3028, 3037, 3038, 3061, 3067, 3081, 3088, 3089, 3092, 3112, 3117, 3125, 3130, 3137, 3216, 3231, 3474, 3561, 3723, 3772, 3841
Zero-point energy: 1012.0 kJ/mol
Entropy at 298.15 K (vibrations below 60 cm^-1 counted as 60): 709.5 J/(mol K)
Rotational constants (GHz): 0.236, 0.138, 0.111